**Geometry (calculated, isolated molecules, Å, at the energy minimum)**

1-carboxymethylnaphthalene, O=C(O)Cc1cccc2ccccc12, C12H10O2:

24
C12H10O2
O -2.6439 2.0255 -1.0203
C -2.6413 0.8489 -0.7680
O -3.4470 0.3027 0.1637
C -1.7642 -0.1895 -1.4229
C -0.7085 -0.7203 -0.4831
C -0.8451 -1.9749 0.0584
C 0.1216 -2.5030 0.9405
C 1.2275 -1.7656 1.2660
C 1.4093 -0.4675 0.7282
C 2.5525 0.3036 1.0515
C 2.7196 1.5623 0.5358
C 1.7426 2.1063 -0.3239
C 0.6257 1.3827 -0.6588
C 0.4305 0.0725 -0.1494
H -3.9501 1.0319 0.5476
H -2.3996 -1.0139 -1.7426
H -1.3187 0.2702 -2.3015
H -1.7131 -2.5689 -0.1950
H -0.0162 -3.4928 1.3514
H 1.9777 -2.1610 1.9380
H 3.2931 -0.1217 1.7160
H 3.5961 2.1419 0.7884
H 1.8727 3.1038 -0.7191
H -0.1211 1.8267 -1.3010

Rotational constants (GHz): 1.070, 0.600, 0.417

1-nitronaphthalene, O=[N+]([O-])c1cccc2ccccc12, C10H7NO2:

20
C10H7NO2
O 0.1447 -2.0421 2.4873
N 0.8798 -2.1453 1.5146
O 1.5826 -3.1165 1.2740
C 0.9535 -1.0145 0.5817
C 2.1867 -0.7653 0.0424
C 2.3572 0.3224 -0.8330
C 1.2827 1.1068 -1.1583
C -0.0045 0.8407 -0.6315
C -1.1131 1.6386 -1.0082
C -2.3653 1.3701 -0.5259
C -2.5598 0.2860 0.3553
C -1.5092 -0.5003 0.7524
C -0.1990 -0.2409 0.2732
H 3.0129 -1.4081 0.3044
H 3.3346 0.5279 -1.2432
H 1.3991 1.9428 -1.8350
H -0.9487 2.4608 -1.6916
H -3.2061 1.9808 -0.8216
H -3.5518 0.0711 0.7260
H -1.6763 -1.3149 1.4369

Rotational constants (GHz): 1.365, 0.753, 0.498

1-(2-hydroxyethyl)naphthalene, OCCc1cccc2ccccc12, C12H12O:

25
C12H12O
O -3.2120 0.4206 -0.9838
C -2.1185 1.1114 -1.5594
C -1.2365 1.7714 -0.5015
C -0.6087 0.7564 0.4134
C -1.1896 0.4885 1.6318
C -0.6726 -0.4973 2.5009
C 0.4373 -1.2120 2.1424
C 1.0749 -0.9691 0.9006
C 2.2314 -1.6945 0.5227
C 2.8481 -1.4611 -0.6784
C 2.3286 -0.4878 -1.5568
C 1.2104 0.2306 -1.2164
C 0.5500 0.0162 0.0210
H -2.8558 -0.2230 -0.3655
H -1.5220 0.4371 -2.1811
H -2.5533 1.8722 -2.2049
H -0.4771 2.3791 -0.9957
H -1.8606 2.4444 0.0865
H -2.0624 1.0542 1.9314
H -1.1572 -0.6790 3.4497
H 0.8461 -1.9679 2.7997
H 2.6211 -2.4383 1.2054
H 3.7314 -2.0188 -0.9548
H 2.8171 -0.3050 -2.5035
H 0.8298 0.9717 -1.9037

Rotational constants (GHz): 1.267, 0.673, 0.486